## Enthalpies of isomers, calculated (isolated molecules, 298.15 K)

### C7H16N2O2 (±0.2 kcal/mol)

isomer: enthalpy above the lowest of these (kcal/mol)
ON[C@@H]1CCCN[C@H](O)CC1: 2.3
ON[C@@H]1CCCN[C@@H](O)CC1: 0.0

### C11H10ClNO3 (±0.3 kcal/mol)

NC(=O)[C@@H]1COC(=O)[C@@H]1c1ccc(Cl)cc1: 2.1
NC(=O)[C@@H]1COC(=O)[C@H]1c1ccc(Cl)cc1: 0.0

### C10H11FO2 (±0.6 kcal/mol)

O/C(=C\CF)COc1ccccc1: 20.4
OCC/C(O)=C/c1ccc(F)cc1: 7.4
O=C(CCF)[C@@H](O)c1ccccc1: 1.0
O=C(CCO)Cc1ccc(F)cc1: 0.0

### C9H12O (±0.2 kcal/mol)

C#CC/C=C(/O)CC(=C)C: 2.0
C#CC/C=C(\O)CC(=C)C: 0.0

### C5H6F3NO2 (±0.2 kcal/mol)

FC(F)(F)O[C@@H]1N[C@@H]1[C@H]1CO1: 2.9
FC(F)(F)O[C@@H]1N[C@@H]1[C@@H]1CO1: 1.8
FC(F)(F)O[C@@H]1N[C@H]1[C@@H]1CO1: 0.5
FC(F)(F)O[C@@H]1N[C@H]1[C@H]1CO1: 0.0

### C6H5NO3 (±0.2 kcal/mol)

N#CC(=O)/C=C\[C@@H](O)C=O: 2.1
N#CC(=O)/C=C/[C@@H](O)C=O: 0.0

### C7H12N2O2 (±0.2 kcal/mol)

CO/C(CCO)=N\CCC#N: 2.4
CO/C(CCO)=N/CCC#N: 0.0

### C8H16O2 (±0.2 kcal/mol)

C[C@@H](O)[C@@H](O)CC1CCC1: 0.5
C[C@@H](O)[C@H](O)CC1CCC1: 0.0